Geometry and vibrations, calculated (gas phase, Å, at the energy minimum)

**C#CC[C@@H](C=C)OC(=O)Cc1ccc(F)cc1, C14H13FO2**

30
C14H13FO2
F -4.657 -0.057 -2.051
H -1.657 2.335 1.657
H 5.696 0.036 -0.211
H 1.059 -1.971 -1.156
C -2.332 -0.161 -2.352
H -0.205 -0.371 -2.460
C 2.601 1.926 0.643
H 0.255 -3.032 0.021
C 4.815 0.577 0.028
C 1.558 1.030 1.307
C -2.181 -1.880 -0.167
C 0.374 1.823 1.768
H -1.094 1.029 0.475
H 2.160 2.368 -0.252
O 0.790 -1.456 1.947
H -2.120 -2.539 0.688
C 0.793 -1.143 0.787
H -4.329 -1.655 -0.053
H -2.417 0.507 -3.196
H 2.004 0.506 2.153
O 1.183 0.061 0.323
C -3.418 -1.388 -0.568
C 3.819 1.198 0.298
C -0.856 1.723 1.269
C -1.105 -0.663 -1.936
C -3.467 -0.535 -1.655
C 0.324 -2.014 -0.353
C -1.016 -1.525 -0.845
H 2.841 2.743 1.325
H 0.582 2.526 2.567

Frequencies (harmonic, cm-1): 13, 25, 37, 45, 67, 86, 108, 142, 156, 196, 249, 294, 322, 333, 362, 381, 408, 421, 428, 462, 501, 525, 588, 642, 645, 646, 659, 681, 704, 740, 809, 831, 839, 850, 879, 946, 953, 955, 961, 966, 978, 992, 1014, 1026, 1036, 1099, 1111, 1143, 1160, 1178, 1225, 1251, 1267, 1285, 1296, 1319, 1323, 1327, 1343, 1374, 1403, 1450, 1454, 1471, 1482, 1552, 1644, 1659, 1697, 1803, 2180, 3054, 3080, 3080, 3103, 3144, 3151, 3161, 3186, 3189, 3217, 3217, 3247, 3464
Zero-point energy: 146.8 kcal/mol
Entropy at 298.15 K (vibrations below 60 cm^-1 counted as 60): 543.8 J/(mol K)
Rotational constants (GHz): 0.886, 0.249, 0.239

**NCNCNC(=O)N(Cc1nnns1)C(=O)C1CC1, C9H15N7O2S**

34
C9H15N7O2S
C -1.671 -0.277 2.245
C -2.773 -1.310 2.205
C 0.364 1.590 -2.797
O -2.142 0.359 0.027
N -0.089 0.957 0.832
C 0.607 -0.760 -3.340
H -2.650 -2.149 2.872
N 1.613 -0.819 3.246
H -3.185 -1.521 1.231
N 3.283 -1.836 2.176
H 2.058 0.491 -2.681
N -0.254 1.368 -1.489
H 0.937 2.512 -2.751
H -0.286 -0.650 -3.969
C 0.793 1.121 1.985
C 1.702 -0.051 2.189
H 0.199 1.259 2.881
H 1.243 -2.635 -3.830
H -1.212 1.064 -1.377
H 0.274 -1.138 -2.365
C 0.519 1.334 -0.400
H 1.385 2.014 1.814
H 1.825 -1.457 -4.807
C -3.057 0.024 2.791
O 1.716 1.596 -0.396
C -1.340 0.362 0.949
H -3.652 0.703 2.200
N 2.529 -1.823 3.208
N 1.594 -1.688 -3.850
H -3.144 0.119 3.862
N 1.230 0.545 -3.262
H -0.885 -0.450 2.961
H -0.458 1.719 -3.499
S 2.925 -0.573 1.135

Frequencies (harmonic, cm-1): 17, 22, 31, 51, 61, 63, 76, 92, 120, 150, 172, 203, 229, 252, 276, 278, 308, 326, 334, 366, 432, 461, 468, 540, 583, 619, 662, 663, 684, 698, 711, 745, 758, 786, 795, 818, 826, 848, 851, 880, 921, 929, 939, 944, 996, 1028, 1040, 1051, 1068, 1100, 1106, 1125, 1142, 1181, 1182, 1200, 1207, 1218, 1238, 1239, 1261, 1283, 1299, 1315, 1358, 1368, 1400, 1406, 1447, 1460, 1464, 1480, 1482, 1487, 1505, 1507, 1545, 1574, 1649, 1703, 1747, 2962, 2989, 3081, 3113, 3142, 3155, 3160, 3171, 3228, 3250, 3264, 3516, 3521, 3536, 3611
Zero-point energy: 169.5 kcal/mol
Entropy at 298.15 K (vibrations below 60 cm^-1 counted as 60): 594.4 J/(mol K)
Rotational constants (GHz): 0.377, 0.281, 0.200

**CO/C(CC(F)F)=N/CCC#N, C7H10F2N2O**

22
C7H10F2N2O
C -0.771 0.158 -1.581
C -0.563 0.333 1.384
H -1.218 1.046 0.895
H 0.037 0.867 2.118
F -2.235 -1.307 1.223
N 0.312 -0.451 -0.843
N 0.423 3.195 -0.495
C -1.412 -0.680 2.109
H -0.838 -1.443 2.631
H 2.826 -0.977 -0.372
F -2.206 -0.048 3.009
C 0.370 -0.346 0.418
H -1.038 1.832 -2.935
C -0.265 1.417 -2.289
H 1.844 -2.441 -0.225
H 0.600 1.169 -2.902
H -1.092 -0.549 -2.345
H 3.038 -2.043 1.047
C 0.130 2.432 -1.313
C 2.330 -1.642 0.330
H -1.644 0.401 -0.973
O 1.374 -0.921 1.107

Frequencies (harmonic, cm-1): 21, 41, 59, 64, 107, 141, 174, 192, 220, 262, 328, 367, 390, 424, 456, 484, 560, 583, 633, 694, 825, 848, 891, 918, 1013, 1022, 1081, 1102, 1116, 1129, 1150, 1186, 1228, 1234, 1240, 1269, 1308, 1345, 1359, 1386, 1407, 1432, 1470, 1471, 1481, 1492, 1509, 1533, 1741, 2297, 3048, 3060, 3072, 3100, 3103, 3117, 3126, 3141, 3165, 3174
Zero-point energy: 108.3 kcal/mol
Entropy at 298.15 K (vibrations below 60 cm^-1 counted as 60): 475.3 J/(mol K)
Rotational constants (GHz): 1.033, 0.643, 0.520

**C[P@@](C1CCCCC1)[C@@H](Nc1ccccc1)S(C)(=O)=O, C15H24NO2PS**

44
C15H24NO2PS
C 1.982 0.697 -3.148
C -3.393 -0.827 3.086
H -1.670 -1.158 4.326
H -2.505 -0.547 0.457
H -1.889 -2.738 1.724
H -2.643 -2.599 4.075
H 2.022 -0.317 -0.821
C 1.253 1.003 -5.434
H -0.665 0.737 -1.175
C -2.252 -1.708 3.581
H -2.288 1.019 3.064
C -0.780 -0.887 1.701
H -1.374 1.121 -3.289
H 1.989 -1.765 2.010
C -0.058 1.128 -4.981
C 0.667 0.813 -2.693
H -3.670 1.011 1.981
C -1.929 -0.000 1.212
H 2.006 2.811 -0.868
C 1.110 0.070 -0.362
H 3.288 0.689 -4.838
O 0.574 1.953 1.423
H 3.516 1.913 -0.480
H 2.925 3.189 0.620
C 2.263 0.787 -4.508
C -1.331 -2.117 2.434
H 1.293 -3.306 1.438
H -1.530 0.905 0.752
P 0.247 -1.474 0.279
H -0.513 -2.727 2.820
H 2.457 -2.446 0.442
S 1.699 1.249 0.874
H 2.799 0.545 -2.456
H -0.159 -0.314 2.395
C 1.632 -2.315 1.143
H -4.028 -0.525 3.920
H 1.479 1.073 -6.487
N 0.327 0.778 -1.339
C 2.636 2.408 -0.080
C -2.851 0.398 2.361
C -0.350 1.032 -3.630
O 2.598 0.556 1.756
H -4.021 -1.404 2.400
H -0.862 1.293 -5.684

Frequencies (harmonic, cm-1): 20, 24, 42, 57, 70, 75, 115, 131, 144, 178, 183, 207, 212, 216, 224, 237, 261, 281, 290, 315, 342, 355, 361, 414, 433, 440, 465, 489, 502, 518, 526, 545, 580, 627, 702, 711, 726, 740, 759, 769, 801, 821, 828, 840, 850, 864, 889, 898, 911, 916, 921, 940, 964, 975, 976, 994, 1011, 1032, 1049, 1057, 1066, 1097, 1099, 1117, 1137, 1142, 1168, 1173, 1174, 1204, 1206, 1228, 1268, 1292, 1294, 1302, 1307, 1326, 1338, 1340, 1345, 1360, 1362, 1368, 1375, 1382, 1390, 1398, 1458, 1463, 1468, 1472, 1474, 1486, 1490, 1492, 1496, 1509, 1533, 1547, 1641, 1654, 3001, 3006, 3016, 3024, 3028, 3041, 3044, 3061, 3074, 3075, 3077, 3078, 3081, 3085, 3124, 3149, 3165, 3168, 3179, 3183, 3193, 3199, 3213, 3600
Zero-point energy: 234.6 kcal/mol
Entropy at 298.15 K (vibrations below 60 cm^-1 counted as 60): 624.2 J/(mol K)
Rotational constants (GHz): 0.459, 0.176, 0.157